Distorted molecules: computed positions (Å) and forces (kcal/mol/Å, ±0.2); atoms in the order of the SMILES, hydrogens last

CC(=O)O/C=C/[C@H]1C[C@H]1Oc1ccccc1

Energy above the relaxed shape: 76.3 kcal/mol

30
positions, forces
C 3.477 2.962 -1.533 2.5 3.3 -72.4
C 2.641 1.779 -2.104 72.8 68.3 207.7
O 2.408 1.553 -3.173 -46.3 -39.2 -184.7
O 2.332 0.988 -1.016 -20.4 -10.0 -32.5
C 1.567 -0.135 -1.382 30.9 9.1 147.4
C 1.242 -0.940 -0.352 -3.8 13.2 10.3
C 0.451 -2.153 -0.585 -0.5 -6.6 -23.7
C 0.572 -3.379 0.353 -1.7 -2.6 -32.2
C -0.639 -2.506 0.366 -22.8 -36.3 -19.3
O -0.857 -1.734 1.485 23.0 -34.7 2.2
C -1.635 -0.681 1.316 -27.6 66.3 50.5
C -2.141 -0.188 0.115 -2.2 -3.8 15.1
C -2.928 0.978 0.122 11.3 5.5 -80.7
C -3.175 1.712 1.227 -6.4 24.2 97.3
C -2.695 1.300 2.539 111.3 -262.5 -372.7
C -1.865 0.013 2.567 -77.0 91.4 -92.1
H 2.980 3.497 -0.790 -22.7 12.1 31.5
H 3.695 3.715 -2.360 -4.4 -27.6 21.0
H 4.399 2.582 -1.142 10.2 -5.3 4.3
H 1.449 -0.365 -2.332 -13.0 -14.3 -98.6
H 1.444 -0.648 0.718 -1.7 -5.5 -32.0
H 0.225 -2.323 -1.668 5.4 -2.3 25.6
H 0.589 -4.377 -0.116 -10.4 16.5 7.8
H 1.285 -3.289 1.131 8.6 7.0 16.1
H -1.570 -2.938 -0.083 18.6 10.7 11.3
H -1.913 -0.722 -0.792 -2.0 3.8 -4.9
H -3.198 1.419 -0.918 4.0 -22.0 45.5
H -3.777 2.641 1.264 10.2 -16.0 -14.1
H -2.836 1.682 3.288 -66.3 176.1 320.1
H -1.484 -0.376 3.433 20.1 -18.8 46.7

Bond to hydrogen, length, relaxed length, force on H away from its neighbour:
C1–H17 1.042 1.087 39.5
C1–H18 1.140 1.083 -34.3
C1–H19 1.071 1.088 12.2
C5–H20 0.985 1.078 100.0
C6–H21 1.127 1.083 -32.1
C7–H22 1.119 1.081 -25.5
C8–H23 1.103 1.079 -18.4
C8–H24 1.059 1.080 18.2
C9–H25 1.120 1.082 -24.1
C12–H26 1.077 1.079 1.8
C13–H27 1.161 1.082 -50.0
C14–H28 1.108 1.081 -19.4
C15–H29 0.853 1.082 371.1
C16–H30 1.023 1.080 54.2

O=C(O)C(=O)/C=C/[C@H](O)CF

Energy above the relaxed shape: 164.6 kcal/mol

18
positions, forces
O 0.464 -3.349 -1.165 -75.5 -8.6 69.6
C -0.481 -3.278 -0.307 105.5 0.1 -79.4
O -1.242 -4.360 0.087 -53.3 123.3 31.4
C -0.865 -1.719 0.209 59.7 -165.3 -64.3
O -1.906 -1.931 0.697 -115.8 57.7 73.4
C -0.067 -0.631 -0.231 -29.4 -12.2 12.2
C -0.607 0.522 0.199 297.1 -2.2 -207.3
C 0.297 1.639 -0.313 -94.0 127.6 52.3
O 1.262 1.462 -1.197 76.8 -43.5 -59.9
C 0.907 2.430 0.883 -327.9 -505.7 166.0
F 1.446 3.335 0.638 331.6 488.8 -155.9
H -2.114 -3.697 0.585 79.3 -56.9 -38.5
H 0.762 -0.872 -0.921 -13.1 14.3 17.1
H -1.330 0.562 0.734 -201.2 24.3 148.5
H -0.351 2.459 -0.797 -4.6 -22.1 16.8
H 1.877 2.232 -1.245 -23.8 -23.0 5.6
H 0.056 2.707 1.505 -22.5 -15.6 16.4
H 1.414 1.593 1.454 11.2 18.9 -3.8

Bond to hydrogen, length, relaxed length, force on H away from its neighbour:
O3–H12 1.203 0.972 -104.8
C6–H13 1.105 1.079 -23.6
C7–H14 0.900 1.084 250.9
C8–H15 1.152 1.097 -20.2
O9–H16 0.987 0.960 -33.1
C10–H17 1.090 1.089 23.0
C10–H18 1.133 1.089 -10.9